Electron affinities of radicals (calculated, isolated molecules, 298.15 K, from a machine-learned potential, ±0.019 eV):

radical,anion,electron affinity (eV)
COC[CH]C(=O)Br,COC[CH-]C(=O)Br,2.976